## Car of single atoms of C and O, C13O13, computed

Start (Å):
O -5.41 0.03 -0.02
C -3.89 -0.04 0.01
O -2.25 0.06 -0.02
C -0.68 -0.03 0.00
O 0.94 0.03 0.02
C 2.54 -0.09 0.12
O 4.21 -0.06 -0.04
C 5.43 0.23 0.02
O 5.43 1.95 -0.03
C 4.05 2.15 -0.03
O 2.71 2.26 0.04
C 1.93 3.74 -0.17
O 0.72 4.32 0.07
C -0.90 4.39 0.01
O -2.30 3.94 0.06
C -3.00 2.53 -0.05
O -4.46 2.17 0.10
C -5.41 1.48 -0.02
O -1.74 -1.66 0.05
C -4.75 -1.64 -0.06
O -4.10 -2.86 0.06
C -2.54 -2.89 0.04
O 4.79 -1.67 0.04
C 1.66 -1.60 0.01
O 2.52 -2.87 -0.02
C 4.10 -2.89 -0.05

Relaxed: 2 C3O2, 2 CO2 and 5 CO (carbon monoxide)
Energy released: 5871 kJ/mol, ±2%

Relaxed positions (Å):
O -5.27 0.70 0.07
C -4.16 -0.23 -0.08
O -0.35 0.70 1.39
C -0.16 0.23 0.35
O 0.03 -0.25 -0.69
C 2.79 -2.52 -0.45
O 5.67 0.15 -1.11
C 6.76 0.33 -0.86
O 4.12 2.57 0.16
C 3.46 1.65 0.43
O 2.81 0.73 0.70
C 1.01 3.63 0.16
O 0.51 4.63 0.12
C -2.31 6.78 -0.96
O -2.51 5.97 -0.20
C -2.21 2.42 -0.66
O -3.22 2.92 -0.54
C -5.90 1.67 0.11
O -1.51 -2.50 1.22
C -4.60 -1.44 0.28
O -4.73 -2.57 0.53
C -1.69 -3.61 1.15
O 4.88 -2.24 0.77
C 1.65 -2.98 -0.81
O 0.62 -3.37 -1.17
C 3.88 -2.39 0.21

## Fish of single atoms of H, H14

Start (Å):
H 2.08 0.51 -0.03
H 1.05 0.90 -0.04
H 0.06 1.34 0.14
H -0.69 0.79 -0.02
H -1.46 0.27 -0.02
H -2.18 -0.35 0.02
H -2.99 -1.03 -0.04
H -2.96 0.03 0.05
H -2.95 1.02 0.00
H -2.17 0.48 0.04
H -0.65 -0.82 -0.04
H 0.23 -1.40 0.02
H 1.16 -0.91 0.02
H 2.02 -0.39 -0.00

Relaxed: 7 H2 (hydrogen)
Energy released: 1451 kJ/mol, ±2%

## Wheel of single atoms of Br and K, K9Br17

Start (Å):
K (8.71, 3.21, 0.06); Br (7.13, 5.94, 0.02); Br (4.79, 8.36, -0.04); K (1.56, 9.17, -0.03); Br (-1.64, 9.13, 0.04); Br (-4.71, 8.21, -0.03); K (-7.10, 5.95, 0.03); Br (-8.68, 3.17, -0.07); Br (-9.57, 0.10, 0.08); Br (-8.66, -3.24, -0.03); Br (-7.05, -6.03, -0.05); Br (-4.75, -8.38, 0.04); K (-1.62, -8.99, -0.00); Br (1.63, -9.10, 0.10); K (4.77, -8.24, -0.03); Br (7.01, -5.94, 0.01); K (8.66, -3.24, 0.02); Br (-6.36, -0.01, 0.16); Br (-3.19, 0.07, -0.06); Br (0.10, -0.02, -0.04); K (3.15, -0.01, -0.04); Br (6.30, -0.02, -0.07); Br (-0.03, -6.39, -0.06); Br (0.00, -3.20, -0.02); K (-0.07, 3.03, 0.13); K (0.02, 6.34, 0.02)

Relaxed: K9Br17
Energy released: 1679 kJ/mol, ±2%

Heated to 2200 K, 1.5 ps at each temperature: K9Br15 and Br2